Computed reaction thermochemistry (isolated molecules, 298.15 K, ±0.03 eV):

{"reaction": "NC(=O)C1CCN(O)C1 + ClCl (chlorine) ⇌ NC(=O)C1CCN(O)C1Cl + Cl (hydrogen chloride)", "type": "chlorination of a saturated carbon", "reaction_enthalpy_ev": -1.344}
{"reaction": "NC(=O)C1CCN(O)C1 + C (methane) ⇌ CC1CCN(O)C1 + NC=O (formamide)", "type": "exchange of groups with methane", "reaction_enthalpy_ev": 0.444}
{"reaction": "C#CCCCCN + C (methane) ⇌ C#C (acetylene) + CCCCCN", "type": "exchange of groups with methane", "reaction_enthalpy_ev": 0.331}
{"reaction": "C#CCCCCN + [H][H] (hydrogen) ⇌ C=CCCCCN", "type": "hydrogenation of the C#C bond to C=C", "reaction_enthalpy_ev": -1.707}
{"reaction": "N=Cc1ccco1 + ClCl (chlorine) ⇌ N=Cc1cc(Cl)co1 + Cl (hydrogen chloride)", "type": "chlorination of the aromatic ring", "reaction_enthalpy_ev": -1.101}
{"reaction": "N=Cc1ccco1 + O[N+](=O)[O-] (nitric acid) ⇌ N=Cc1cc([N+](=O)[O-])co1 + O (water)", "type": "nitration of the aromatic ring with nitric acid", "reaction_enthalpy_ev": -1.111}
{"reaction": "CP(C)C(O)(O)CC#N + O (water) ⇌ CP(C)C(O)(O)CC(N)=O", "type": "addition of water to the C≡N bond", "reaction_enthalpy_ev": -0.901}
{"reaction": "CP(C)C(O)(O)CC#N + ClCl (chlorine) ⇌ CP(C)C(O)(O)C(Cl)C#N + Cl (hydrogen chloride)", "type": "chlorination of a saturated carbon", "reaction_enthalpy_ev": -0.946}
{"reaction": "CC(C)(Br)CF + Cl (hydrogen chloride) ⇌ CC(C)(Cl)CF + Br (hydrogen bromide)", "type": "exchange of bromine for chlorine", "reaction_enthalpy_ev": 0.072}
{"reaction": "CC(C)(Br)CF + ClCl (chlorine) ⇌ CC(Br)(CF)CCl + Cl (hydrogen chloride)", "type": "chlorination of a saturated carbon", "reaction_enthalpy_ev": -1.148}
{"reaction": "CS(=O)(=O)CCC(=O)O + C (methane) ⇌ CC(=O)O (acetic acid) + CCS(C)(=O)=O", "type": "exchange of groups with methane", "reaction_enthalpy_ev": 0.080}
{"reaction": "CS(=O)(=O)CCC(=O)O + C (methane) ⇌ CCCS(C)(=O)=O + O=CO (formic acid)", "type": "exchange of groups with methane", "reaction_enthalpy_ev": 0.406}
{"reaction": "CC=C(C)O + O (water) ⇌ CCC(C)(O)O", "type": "addition of water to the C=C bond", "reaction_enthalpy_ev": -0.677}
{"reaction": "CC=C(C)O + Br (hydrogen bromide) ⇌ CCC(C)(O)Br", "type": "addition of hydrogen bromide to the C=C bond", "reaction_enthalpy_ev": -0.724}
{"reaction": "C=CCC(C#CC)=NO + BrBr (bromine) ⇌ CC#CC(CC(Br)CBr)=NO", "type": "addition of bromine to the C=C bond", "reaction_enthalpy_ev": -1.244}
{"reaction": "C=CCC(C#CC)=NO + Br (hydrogen bromide) ⇌ CC#CC(CCCBr)=NO", "type": "addition of hydrogen bromide to the C=C bond", "reaction_enthalpy_ev": -0.778}
{"reaction": "CC(=O)NCSCCN + ClCl (chlorine) ⇌ CC(=O)NCSC(Cl)CN + Cl (hydrogen chloride)", "type": "chlorination of a saturated carbon", "reaction_enthalpy_ev": -1.237}
{"reaction": "CC(=O)NCSCCN + C (methane) ⇌ CCSCNC(C)=O + CN (methylamine)", "type": "exchange of groups with methane", "reaction_enthalpy_ev": 0.235}
{"reaction": "NC(=O)C1(O)CCC1F + ClCl (chlorine) ⇌ NC(=O)C1(O)CC(Cl)C1F + Cl (hydrogen chloride)", "type": "chlorination of a saturated carbon", "reaction_enthalpy_ev": -1.276}
{"reaction": "NC(=O)C1(O)CCC1F ⇌ NC(=O)C1=C(F)CC1 + O (water)", "type": "loss of water", "reaction_enthalpy_ev": 0.683}
{"reaction": "COC(=O)CP(C)(C)=O + ClCl (chlorine) ⇌ CP(C)(=O)CC(=O)OCCl + Cl (hydrogen chloride)", "type": "chlorination of a saturated carbon", "reaction_enthalpy_ev": -1.241}
{"reaction": "COC(=O)CP(C)(C)=O + C (methane) ⇌ COC(C)=O (methyl acetate) + CP(C)(C)=O (trimethylphosphine oxide)", "type": "exchange of groups with methane", "reaction_enthalpy_ev": 0.058}
{"reaction": "C#CCC(N)C=O + O (water) ⇌ C#CCC(N)C(O)O", "type": "hydration of the carbonyl group", "reaction_enthalpy_ev": -0.503}
{"reaction": "C#CCC(N)C=O + CO (methanol) ⇌ C#CCC(N)C(O)OC", "type": "addition of methanol to the carbonyl group", "reaction_enthalpy_ev": -0.706}